## Calculated electron affinities of radicals (gas phase, 298.15 K, ±2 kJ/mol)

radical	anion	electron affinity (kJ/mol)
COC(=O)[C]1C2C=CC12	COC(=O)[C-]1C2C=CC12	165